Proton affinities of NC1CC(O)OC1=O, computed (gas phase, 298.15 K, machine-learned potential, ±0.02 eV)

| ion formed | atom | proton affinity (eV) |
| --- | --- | --- |
| [NH3+]C1CC(O)OC1=O | N | 9.182 |
| NC1CC(O)OC1=[OH+] | O | 8.851 |